Bond dissociation enthalpy by substituent (computed, isolated molecules, 298.15 K, machine-learned potential, ±1.9 kJ/mol)

| substituent | molecule | product | bond dissociation enthalpy (kJ/mol) |
| --- | --- | --- | --- |
| 4-methylphenyl | CCCOC(=O)Cc1ccc(C)cc1 | [CH2]CC + Cc1ccc(CC([O])=O)cc1 | 377.6 |
| phenyl | CCCOC(=O)Cc1ccccc1 | [CH2]CC + [O]C(=O)Cc1ccccc1 | 378.3 |
| aminomethyl | CCCOC(=O)CCN | [CH2]CC + NCCC([O])=O | 378.4 |
| chloro | CCCOC(=O)CCl | [CH2]CC + [O]C(=O)CCl | 379.1 |
| bromo | CCCOC(=O)CBr | [CH2]CC + [O]C(=O)CBr | 380.4 |
| hydroxymethyl | CCCOC(=O)CCO | [CH2]CC + [O]C(=O)CCO | 383.7 |
| acetamido | CCCOC(=O)CNC(C)=O | [CH2]CC + CC(=O)NCC([O])=O | 386.1 |
| methylsulfonyl | CCCOC(=O)CS(C)(=O)=O | [CH2]CC + CS(=O)(=O)CC([O])=O | 392.8 |